**Reaction thermochemistry, computed (isolated molecules, 298.15 K, machine-learned potential, ±2 kJ/mol)**

reaction: type; heat of reaction (kJ/mol); Gibbs energy of reaction (kJ/mol); log10 K
- O=C(O)CC(F)Cl -> CC(F)Cl + carbon dioxide, O=C=O: loss of carbon dioxide; -40; -83; 14.6